Electron affinities of radicals (computed, gas phase, 298.15 K, from a machine-learned potential, ±2 kJ/mol)

radical: anion, electron affinity (kJ/mol)
- [CH2]C(=O)OC(CCN)C(=O)NCCO: [CH2-]C(=O)OC(CCN)C(=O)NCCO, 256
- CC(=O)O[C](CCN)C(=O)NCCO: CC(=O)O[C-](CCN)C(=O)NCCO, 177
- CC(=O)OC(CCN)C(=O)[N]CCO: CC(=O)OC(CCN)C(=O)[N-]CCO, 328
- CC(=O)OC(CCN)C(=O)NCC[O]: CC(=O)OC(CCN)C(=O)NCC[O-], 275
- [CH2]C(=O)OC(CCO)C(=O)NCC#N: [CH2-]C(=O)OC(CCO)C(=O)NCC#N, 281
- CC(=O)O[C](CCO)C(=O)NCC#N: CC(=O)O[C-](CCO)C(=O)NCC#N, 238
- CC(=O)OC(CCO)C(=O)[N]CC#N: CC(=O)OC(CCO)C(=O)[N-]CC#N, 358
- CC(=O)OC(CCO)C(=O)N[CH]C#N: CC(=O)OC(CCO)C(=O)N[CH-]C#N, 205
- [CH2]C(=O)OC(CN)C(=O)NCC(F)(F)F: [CH2-]C(=O)OC(CN)C(=O)NCC(F)(F)F, 255
- CC(=O)O[C](CN)C(=O)NCC(F)(F)F: CC(=O)O[C-](CN)C(=O)NCC(F)(F)F, 185
- CC(=O)OC(CN)C(=O)[N]CC(F)(F)F: CC(=O)OC(CN)C(=O)[N-]CC(F)(F)F, 353
- [CH2]C(=O)OCC(C(=O)NCC(C)(C)C)C(C)(C)C: [CH2-]C(=O)OCC(C(=O)NCC(C)(C)C)C(C)(C)C, 233
- CC(=O)OCC(C(=O)[N]CC(C)(C)C)C(C)(C)C: CC(=O)OCC(C(=O)[N-]CC(C)(C)C)C(C)(C)C, 290
- [CH2]C(=O)OCC(C(=O)NCC(C)(C)C)C(C)C: [CH2-]C(=O)OCC(C(=O)NCC(C)(C)C)C(C)C, 240
- CC(=O)OCC(C(=O)[N]CC(C)(C)C)C(C)C: CC(=O)OCC(C(=O)[N-]CC(C)(C)C)C(C)C, 287
- [CH2]C(=O)OCC(C(=O)NCN)C1CC1: [CH2-]C(=O)OCC(C(=O)NCN)C1CC1, 222
- CC(=O)OC[C](C(=O)NCN)C1CC1: CC(=O)OC[C-](C(=O)NCN)C1CC1, 180
- CC(=O)OCC(C(=O)[N]CN)C1CC1: CC(=O)OCC(C(=O)[N-]CN)C1CC1, 299
- CC(=O)OCC(C(=O)NC[NH])C1CC1: CC(=O)OCC(C(=O)NC[NH-])C1CC1, 166